Bond dissociation enthalpies (computed, isolated molecules, 298.15 K, some bonds left out, ±0.5 kcal/mol)

NS(=O)(=O)c1nnnn1C(F)F

bond	radicals formed	bond dissociation enthalpy (kcal/mol)
C-F	NS(=O)(=O)c1nnnn1[CH]F + [F] (fluorine atom)	117.5
N-H	[NH]S(=O)(=O)c1nnnn1C(F)F + [H] (hydrogen atom)	110.6
C-H	NS(=O)(=O)c1nnnn1[C](F)F + [H] (hydrogen atom)	105.4
C-N	NS(=O)(=O)C1=NN=N[N]1 + F[CH]F	101.0
C-S	N[S](=O)=O + FC(F)n1[c]nnn1	85.1
N-S	[NH2] (amino radical) + O=[S](=O)c1nnnn1C(F)F	83.9

NS(=O)(=O)c1nnon1

bond	radicals formed	bond dissociation enthalpy (kcal/mol)
N-H	[NH]S(=O)(=O)c1nnon1 + [H] (hydrogen atom)	110.1
C-S	N[S](=O)=O + [c]1nnon1	84.3
N-S	[NH2] (amino radical) + O=[S](=O)c1nnon1	82.0

Nc1[nH]c(Br)cc1Br

bond	radicals formed	bond dissociation enthalpy (kcal/mol)
C-H	Nc1[nH]c(Br)[c]c1Br + [H] (hydrogen atom)	121.5
C-N	[NH2] (amino radical) + Brc1[c][nH]c(Br)c1	111.9
C-Br	Nc1[c]cc(Br)[nH]1 + [Br] (bromine atom)	87.9
C-Br	Nc1[nH][c]cc1Br + [Br] (bromine atom)	86.3
N-H	[NH]c1[nH]c(Br)cc1Br + [H] (hydrogen atom)	78.0
N-H	NC1=C(Br)C=C(Br)[N]1 + [H] (hydrogen atom)	74.1

Nc1[nH]ccc1S

bond	radicals formed	bond dissociation enthalpy (kcal/mol)
C-H	Nc1[nH]c[c]c1S + [H] (hydrogen atom)	119.9
C-H	Nc1[nH][c]cc1S + [H] (hydrogen atom)	119.3
C-N	[NH2] (amino radical) + Sc1[c][nH]cc1	111.7
C-S	Nc1[c]cc[nH]1 + [SH] (sulfanyl radical)	96.4
N-H	[NH]c1[nH]ccc1S + [H] (hydrogen atom)	78.9
N-H	NC1=C(S)C=C[N]1 + [H] (hydrogen atom)	78.8
S-H	Nc1[nH]ccc1[S] + [H] (hydrogen atom)	71.1

Nc1[nH]ncc1Cl

bond	radicals formed	bond dissociation enthalpy (kcal/mol)
C-H	Nc1[nH]n[c]c1Cl + [H] (hydrogen atom)	117.9
C-N	[NH2] (amino radical) + Clc1[c][nH]nc1	111.6
C-Cl	Nc1[c]cn[nH]1 + [Cl] (chlorine atom)	102.5
N-H	NC1=C(Cl)C=N[N]1 + [H] (hydrogen atom)	90.7
N-H	[NH]c1[nH]ncc1Cl + [H] (hydrogen atom)	83.7

Nc1c(CCCc2nnco2)ccc(OCCBr)c1OC(F)(F)F

bond	radicals formed	bond dissociation enthalpy (kcal/mol)
C-F	Nc1c(CCCc2nnco2)ccc(OCCBr)c1O[C](F)F + [F] (fluorine atom)	127.3
C-H	Nc1c(CCCc2nn[c]o2)ccc(OCCBr)c1OC(F)(F)F + [H] (hydrogen atom)	121.2
C-C	[CH2]CCc1ccc(OCCBr)c(OC(F)(F)F)c1N + [c]1nnco1	119.6
C-H	Nc1c(CCCc2nnco2)c[c]c(OCCBr)c1OC(F)(F)F + [H] (hydrogen atom)	114.0
C-H	Nc1c(CCCc2nnco2)[c]cc(OCCBr)c1OC(F)(F)F + [H] (hydrogen atom)	112.4
C-O	Nc1[c]c(OCCBr)ccc1CCCc1nnco1 + [O]C(F)(F)F	110.6
C-N	[NH2] (amino radical) + FC(F)(F)Oc1[c]c(CCCc2nnco2)ccc1OCCBr	108.7
C-C	Nc1[c]ccc(OCCBr)c1OC(F)(F)F + [CH2]CCc1nnco1	108.2
C-O	Nc1c(OC(F)(F)F)[c]ccc1CCCc1nnco1 + [O]CCBr	100.9
C-H	Nc1c(CCCc2nnco2)ccc(OC[CH]Br)c1OC(F)(F)F + [H] (hydrogen atom)	100.4
C-H	Nc1c(C[CH]Cc2nnco2)ccc(OCCBr)c1OC(F)(F)F + [H] (hydrogen atom)	99.7
N-H	[NH]c1c(CCCc2nnco2)ccc(OCCBr)c1OC(F)(F)F + [H] (hydrogen atom)	93.3
C-H	Nc1c(CCCc2nnco2)ccc(O[CH]CBr)c1OC(F)(F)F + [H] (hydrogen atom)	92.5
C-H	Nc1c([CH]CCc2nnco2)ccc(OCCBr)c1OC(F)(F)F + [H] (hydrogen atom)	92.2
C-H	Nc1c(CC[CH]c2nnco2)ccc(OCCBr)c1OC(F)(F)F + [H] (hydrogen atom)	89.8
C-C	[CH2]Oc1ccc(CCCc2nnco2)c(N)c1OC(F)(F)F + [CH2]Br	87.8
C-C	[CH2]Cc1ccc(OCCBr)c(OC(F)(F)F)c1N + [CH2]c1nnco1	84.9
C-C	[CH2]c1ccc(OCCBr)c(OC(F)(F)F)c1N + [CH2]Cc1nnco1	81.3
C-O	Nc1c(CCCc2nnco2)ccc(OCCBr)c1[O] + F[C](F)F	69.6
C-O	Nc1c(CCCc2nnco2)ccc([O])c1OC(F)(F)F + [CH2]CBr	62.2

Nc1c(Cl)noc1C(Cl)=NO

bond	radicals formed	bond dissociation enthalpy (kcal/mol)
C-C	Nc1[c]onc1Cl + ON=[C]Cl	122.5
C-N	[NH2] (amino radical) + ON=C(Cl)c1[c]c(Cl)no1	114.6
C-Cl	Nc1[c]noc1C(Cl)=NO + [Cl] (chlorine atom)	99.5
N-H	[NH]c1c(Cl)noc1C(Cl)=NO + [H] (hydrogen atom)	92.1
O-H	Nc1c(Cl)noc1C(Cl)=N[O] + [H] (hydrogen atom)	88.8
N-O	[N]=C(Cl)c1onc(Cl)c1N + [OH] (hydroxyl radical)	65.1

Nc1c(F)ncc(OCOC(F)(F)F)c1CCO

bond	radicals formed	bond dissociation enthalpy (kcal/mol)
C-F	Nc1c(F)ncc(OCO[C](F)F)c1CCO + [F] (fluorine atom)	128.3
C-F	Nc1[c]ncc(OCOC(F)(F)F)c1CCO + [F] (fluorine atom)	125.8
C-N	[NH2] (amino radical) + OCCc1[c]c(F)ncc1OCOC(F)(F)F	107.7
C-C	Nc1[c]c(OCOC(F)(F)F)cnc1F + [CH2]CO	107.4
C-H	Nc1c(F)n[c]c(OCOC(F)(F)F)c1CCO + [H] (hydrogen atom)	107.3
O-H	Nc1c(F)ncc(OCOC(F)(F)F)c1CC[O] + [H] (hydrogen atom)	104.2
C-O	Nc1c(F)ncc(OC[O])c1CCO + F[C](F)F	100.2
C-O	Nc1c(CCO)[c]cnc1F + [O]COC(F)(F)F	98.7
C-H	Nc1c(F)ncc(O[CH]OC(F)(F)F)c1CCO + [H] (hydrogen atom)	98.3
C-O	[CH2]Oc1cnc(F)c(N)c1CCO + [O]C(F)(F)F	97.6
C-O	[CH2]Cc1c(OCOC(F)(F)F)cnc(F)c1N + [OH] (hydroxyl radical)	95.3
C-H	Nc1c(F)ncc(OCOC(F)(F)F)c1C[CH]O + [H] (hydrogen atom)	94.8
N-H	[NH]c1c(F)ncc(OCOC(F)(F)F)c1CCO + [H] (hydrogen atom)	92.8
C-H	Nc1c(F)ncc(OCOC(F)(F)F)c1[CH]CO + [H] (hydrogen atom)	89.0
C-C	[CH2]c1c(OCOC(F)(F)F)cnc(F)c1N + [CH2]O	75.7
C-O	Nc1c(F)ncc([O])c1CCO + [CH2]OC(F)(F)F	64.9